# Geometry (computed, gas phase, Å, at the energy minimum)

17
C5H9BO2
H -1.1672 -0.7438 1.0157
C -1.4661 -0.5656 -1.0751
B 1.6045 -0.1718 1.0445
C -0.5026 1.2146 0.4531
H -2.4463 0.3484 0.5653
H -0.9476 2.1885 0.2774
H 0.0858 0.5327 -1.9912
H 3.0632 -0.9738 2.0229
H 1.3256 2.0808 0.8940
C -0.6638 -0.2409 -2.0899
H 0.7164 -1.2878 -0.2956
H -0.7506 -0.7383 -3.0446
C 0.7954 1.1406 0.7831
O 1.3753 -1.3548 0.4011
O 2.6165 -0.1270 1.9555
C -1.4313 0.0421 0.3036
H -2.2072 -1.3439 -1.2199
SMILES: C=CC/C=C\B(O)O